## Geometry and vibrations (computed, isolated molecules, Å, at the energy minimum)

### OC[C@H]1CC[C@H]1C(F)(F)F, C6H9F3O

19
OC[C@H]1CC[C@H]1C(F)(F)F
O -1.27 0.77 -2.28
C -0.99 1.20 -0.96
C 0.34 0.69 -0.46
C 0.80 1.07 0.96
C 1.40 -0.34 1.12
C 0.56 -0.81 -0.09
C -0.66 -1.57 0.32
F -1.51 -1.76 -0.71
F -1.37 -0.96 1.29
F -0.35 -2.79 0.78
H -1.54 -0.15 -2.24
H -0.94 2.29 -1.00
H -1.79 0.93 -0.28
H 1.11 0.95 -1.19
H 1.49 1.92 1.04
H -0.04 1.23 1.62
H 2.46 -0.37 0.88
H 1.24 -0.86 2.06
H 1.06 -1.42 -0.84

Vibrational wavenumbers, cm⁻¹: 78, 117, 135, 171, 220, 236, 320, 352, 365, 439, 481, 535, 584, 644, 694, 775, 806, 906, 925, 962, 996, 1032, 1050, 1084, 1104, 1148, 1160, 1189, 1219, 1223, 1257, 1271, 1281, 1297, 1310, 1358, 1406, 1422, 1433, 1488, 1509, 1520, 3040, 3073, 3078, 3086, 3096, 3111, 3133, 3149, 3853
Zero-point energy: 94.5 kcal/mol
Entropy at 298.15 K (vibrations below 60 cm^-1 counted as 60): 398.3 J/(mol K)
Rotational constants (GHz): 1.703, 1.277, 0.899

### OC[C@H]1CC[C@@H]1C(F)(F)F, C6H9F3O

19
OC[C@H]1CC[C@@H]1C(F)(F)F
O -0.65 -1.98 1.20
C -1.36 -0.75 1.08
C -0.42 0.28 0.54
C 0.95 0.51 1.23
C 1.59 0.66 -0.16
C 0.36 -0.05 -0.76
C -0.19 0.46 -2.05
F -1.36 -0.13 -2.35
F -0.42 1.78 -2.03
F 0.65 0.23 -3.07
H -1.26 -2.66 1.49
H -1.74 -0.43 2.05
H -2.21 -0.87 0.40
H -0.95 1.23 0.42
H 1.02 1.34 1.92
H 1.27 -0.41 1.73
H 2.56 0.20 -0.33
H 1.63 1.70 -0.47
H 0.52 -1.12 -0.85

Vibrational wavenumbers, cm⁻¹: 55, 73, 120, 148, 196, 234, 265, 289, 370, 425, 507, 572, 581, 630, 687, 787, 801, 908, 936, 957, 982, 997, 1076, 1108, 1140, 1145, 1160, 1199, 1217, 1237, 1257, 1262, 1274, 1280, 1303, 1322, 1388, 1437, 1459, 1490, 1513, 1522, 3006, 3049, 3077, 3082, 3084, 3114, 3139, 3153, 3868
Zero-point energy: 94.2 kcal/mol
Entropy at 298.15 K (vibrations below 60 cm^-1 counted as 60): 410.6 J/(mol K)
Rotational constants (GHz): 2.023, 0.958, 0.807

### CC(=O)O/C=C/OCC1CC1, C8H12O3

23
CC(=O)O/C=C/OCC1CC1
C -3.94 0.59 2.91
C -2.53 0.35 2.46
O -1.61 0.03 3.16
O -2.43 0.55 1.12
C -1.16 0.37 0.56
C -1.06 0.57 -0.75
O 0.07 0.46 -1.49
C 1.25 0.12 -0.77
C 2.39 0.07 -1.72
C 3.54 -0.85 -1.39
C 2.60 -1.18 -2.52
H -4.23 1.61 2.66
H -4.00 0.43 3.98
H -4.61 -0.09 2.39
H -0.39 0.09 1.25
H -1.91 0.85 -1.34
H 1.41 0.88 0.01
H 1.11 -0.85 -0.28
H 2.63 1.00 -2.21
H 3.47 -1.43 -0.49
H 4.53 -0.51 -1.64
H 2.97 -1.08 -3.53
H 1.90 -1.99 -2.37

Vibrational wavenumbers, cm⁻¹: 28, 42, 57, 72, 96, 107, 171, 222, 252, 348, 366, 379, 424, 459, 601, 625, 680, 781, 793, 828, 855, 925, 939, 948, 956, 1011, 1018, 1049, 1058, 1071, 1080, 1136, 1152, 1202, 1208, 1227, 1247, 1281, 1296, 1317, 1341, 1381, 1412, 1456, 1477, 1481, 1488, 1516, 1524, 1721, 1807, 2998, 3044, 3067, 3142, 3147, 3152, 3179, 3184, 3215, 3234, 3247, 3266
Zero-point energy: 119.8 kcal/mol
Entropy at 298.15 K (vibrations below 60 cm^-1 counted as 60): 463.7 J/(mol K)
Rotational constants (GHz): 3.435, 0.368, 0.342

### C1CSc2nnsc2C1, C5H6N2S2

15
C1CSc2nnsc2C1
C 1.33 -0.49 0.38
C 0.31 -1.56 0.72
S -0.97 -1.75 -0.55
C -1.27 -0.06 -0.83
N -2.35 0.30 -1.59
N -2.47 1.57 -1.75
S -1.25 2.41 -0.96
C -0.51 1.00 -0.38
C 0.73 0.91 0.45
H 1.73 -0.68 -0.62
H 2.16 -0.56 1.09
H 0.77 -2.54 0.79
H -0.18 -1.35 1.67
H 0.50 1.16 1.48
H 1.46 1.64 0.10

Vibrational wavenumbers, cm⁻¹: 87, 164, 259, 300, 319, 359, 415, 490, 527, 573, 658, 679, 700, 806, 851, 896, 921, 998, 1044, 1066, 1148, 1169, 1211, 1254, 1288, 1296, 1324, 1381, 1387, 1475, 1485, 1494, 1520, 3039, 3049, 3054, 3088, 3102, 3119
Zero-point energy: 68.6 kcal/mol
Entropy at 298.15 K (vibrations below 60 cm^-1 counted as 60): 365.3 J/(mol K)
Rotational constants (GHz): 2.280, 1.080, 0.754

### C/N=C(\Cc1ccc(OC)cc1)P(C)C, C12H18NOP

33
C/N=C(\Cc1ccc(OC)cc1)P(C)C
C 0.91 3.18 -0.58
N 1.02 2.63 0.76
C 1.47 1.45 0.93
C 1.92 0.50 -0.17
C 0.81 -0.35 -0.75
C -0.52 0.02 -0.69
C -1.53 -0.77 -1.25
C -1.19 -1.96 -1.88
O -2.08 -2.81 -2.46
C -3.44 -2.44 -2.40
C 0.15 -2.35 -1.95
C 1.13 -1.55 -1.39
P 1.72 0.86 2.64
C 0.79 -0.73 2.59
C 0.53 1.91 3.54
H 0.84 2.44 -1.38
H 0.03 3.82 -0.62
H 1.78 3.82 -0.77
H 2.69 -0.16 0.24
H 2.41 1.07 -0.96
H -0.81 0.94 -0.19
H -2.55 -0.45 -1.17
H -3.99 -3.23 -2.91
H -3.79 -2.37 -1.37
H -3.61 -1.49 -2.91
H 0.40 -3.28 -2.44
H 2.17 -1.87 -1.44
H -0.24 -0.60 2.25
H 0.79 -1.15 3.59
H 1.29 -1.44 1.93
H -0.46 1.87 3.08
H 0.88 2.93 3.54
H 0.46 1.56 4.57

Vibrational wavenumbers, cm⁻¹: 24, 26, 42, 57, 93, 109, 141, 167, 169, 185, 213, 216, 249, 254, 281, 299, 320, 372, 382, 424, 425, 444, 514, 522, 601, 646, 685, 707, 735, 746, 774, 828, 829, 836, 845, 885, 915, 924, 954, 969, 978, 1024, 1032, 1083, 1103, 1114, 1130, 1161, 1183, 1200, 1208, 1214, 1245, 1284, 1303, 1316, 1330, 1340, 1360, 1433, 1453, 1459, 1460, 1472, 1475, 1480, 1483, 1492, 1506, 1518, 1527, 1554, 1628, 1664, 1670, 3019, 3021, 3032, 3033, 3037, 3070, 3089, 3093, 3114, 3120, 3124, 3128, 3149, 3158, 3170, 3181, 3206, 3218
Zero-point energy: 173.9 kcal/mol
Entropy at 298.15 K (vibrations below 60 cm^-1 counted as 60): 552.1 J/(mol K)
Rotational constants (GHz): 0.952, 0.270, 0.258

### CC/C(=N/C)C1CCC1, C8H15N

24
CC/C(=N/C)C1CCC1
C 2.35 1.81 -1.01
C 1.23 1.41 -0.07
C 0.37 0.27 -0.57
N 0.71 -0.32 -1.65
C -0.11 -1.41 -2.14
C -0.85 -0.09 0.24
C -0.91 -1.48 0.93
C -1.68 -0.82 2.09
C -1.10 0.54 1.63
H 2.92 2.63 -0.59
H 1.95 2.11 -1.98
H 3.02 0.97 -1.19
H 0.57 2.26 0.14
H 1.64 1.12 0.90
H 0.07 -1.53 -3.20
H 0.18 -2.34 -1.65
H -1.18 -1.27 -1.98
H -1.74 0.04 -0.37
H -1.40 -2.29 0.38
H 0.08 -1.81 1.23
H -2.75 -0.86 1.92
H -1.46 -1.15 3.10
H -1.74 1.42 1.68
H -0.17 0.76 2.15

Vibrational wavenumbers, cm⁻¹: 46, 96, 117, 144, 182, 208, 228, 277, 292, 340, 452, 528, 593, 643, 732, 785, 803, 883, 919, 944, 965, 982, 1012, 1036, 1059, 1082, 1114, 1120, 1139, 1167, 1205, 1238, 1248, 1255, 1261, 1277, 1282, 1295, 1352, 1395, 1419, 1436, 1472, 1486, 1490, 1492, 1495, 1506, 1517, 1520, 1706, 3011, 3017, 3034, 3047, 3051, 3058, 3068, 3072, 3078, 3117, 3122, 3125, 3126, 3137, 3138
Zero-point energy: 136.4 kcal/mol
Entropy at 298.15 K (vibrations below 60 cm^-1 counted as 60): 412.6 J/(mol K)
Rotational constants (GHz): 2.298, 1.187, 0.842